Computed enthalpies of homolysis (isolated molecules, 298.15 K, ±2 kJ/mol):

CCc1cncc(C#N)c1:

bond: radicals formed | enthalpy of homolysis (kJ/mol)
C-C: [CH3] + [CH2]c1cncc(C#N)c1 | 328
C-C: [CH2]C + N#Cc1c[c]cnc1 | 435
C-C: CCc1c[c]cnc1 + [C]#N | 556
C-H: [CH2]Cc1cncc(C#N)c1 + [H] | 426
C-H: C[CH]c1cncc(C#N)c1 + [H] | 367
C-H: CCc1[c]ncc(C#N)c1 + [H] | 450
C-H: CCc1cn[c]c(C#N)c1 + [H] | 455
C-H: CCc1[c]c(C#N)cnc1 + [H] | 475

CCc1cncc(C(=O)O)c1:

C-C: [CH3] + [CH2]c1cncc(C(=O)O)c1 | 328
C-C: [CH2]C + O=C(O)c1c[c]cnc1 | 433
C-C: CCc1c[c]cnc1 + O=[C]O | 446
C-O: CCc1cncc([C]=O)c1 + [OH] | 459
C-H: [CH2]Cc1cncc(C(=O)O)c1 + [H] | 426
C-H: C[CH]c1cncc(C(=O)O)c1 + [H] | 368
C-H: CCc1[c]ncc(C(=O)O)c1 + [H] | 448
C-H: CCc1cn[c]c(C(=O)O)c1 + [H] | 454
O-H: CCc1cncc(C([O])=O)c1 + [H] | 461
C-H: CCc1[c]c(C(=O)O)cnc1 + [H] | 474